Distorted molecules, calculated positions (Å) and forces (kJ/mol/Å, ±0.9). Atoms in the order of the SMILES, hydrogens last

O[C@H](CF)[C@H](O)C1CCC1:

Energy above the relaxed shape: 436.5 kJ/mol

23
positions, forces
O 0.351 2.201 -1.070 -50.9 477.4 -642.9
C -0.013 1.684 0.004 -88.8 -313.9 655.4
C 0.283 2.600 1.239 252.2 89.6 -303.0
F 1.749 2.661 1.328 -85.5 -36.2 51.4
C 0.665 0.289 0.108 -69.9 18.3 536.1
O 2.003 0.295 -0.211 312.0 408.3 199.0
C 0.050 -0.793 -0.712 -343.2 182.4 316.2
C 0.379 -2.181 -0.409 72.4 -332.8 -400.8
C -1.192 -2.557 -0.492 169.5 -689.3 -497.0
C -1.440 -1.227 -0.264 -390.1 676.0 197.6
H 1.172 1.920 -1.393 179.9 -80.5 -33.4
H -1.084 1.551 0.138 -54.7 -23.4 -63.0
H -0.116 2.299 2.154 -43.8 -49.9 139.0
H 0.092 3.648 0.950 -57.8 -57.4 34.6
H 0.644 0.172 1.356 -47.0 -79.6 -272.0
H 2.450 1.118 0.465 -176.2 -339.8 -283.5
H -0.071 -0.356 -1.639 39.0 -16.4 -259.0
H 1.151 -2.655 -1.150 -146.6 41.6 131.8
H 0.733 -2.337 0.549 64.0 -1.9 192.8
H -1.550 -3.512 0.087 30.1 214.1 -92.8
H -1.521 -2.710 -1.782 120.4 -21.8 351.6
H -2.489 -0.710 -0.730 282.6 -116.0 94.7
H -1.575 -1.100 0.839 32.4 51.0 -52.5

Bond to hydrogen, length, relaxed length, force on H away from its neighbour:
O1–H11 0.926 0.963 195.6
C2–H12 1.088 1.093 49.0
C3–H13 1.043 1.091 153.2
C3–H14 1.104 1.087 -53.6
C5–H15 1.254 1.097 -262.6
O6–H16 1.155 0.961 -476.2
C7–H17 1.032 1.092 221.1
C8–H18 1.170 1.087 -197.0
C8–H19 1.033 1.091 201.0
C9–H20 1.173 1.087 -229.3
C9–H21 1.340 1.088 -365.5
C10–H22 1.259 1.087 -318.2
C10–H23 1.118 1.092 -49.9

C#C[C@H]1C=CCC[C@@H]1[SiH3]:

Energy above the relaxed shape: 530.5 kJ/mol

21
positions, forces
C 0.811 -1.967 2.517 939.3 -909.7 2125.1
C 0.298 -1.612 1.656 -970.1 828.9 -2062.8
C -0.093 -1.015 0.294 -32.8 -45.4 -133.8
C -1.667 -0.923 0.144 703.4 -936.4 542.0
C -2.196 0.023 -0.354 -812.4 766.6 -269.1
C -1.595 1.278 -0.761 -54.7 -381.9 -850.5
C -0.234 1.086 -1.268 541.0 378.9 488.2
C 0.596 0.472 0.052 -278.0 -131.3 133.5
Si 2.404 0.241 -0.157 96.6 226.1 -68.6
H 0.933 -2.472 3.574 26.7 148.2 -289.5
H 0.181 -1.726 -0.693 -13.8 139.4 279.1
H -2.143 -1.812 0.605 -2.4 65.6 -72.7
H -3.334 -0.001 -0.377 131.4 20.2 -13.1
H -1.675 2.091 -0.267 -71.8 491.8 396.1
H -2.097 1.526 -1.796 -0.1 -4.4 171.6
H 0.072 0.433 -1.986 -29.6 -169.9 -235.4
H 0.415 2.154 -1.473 -206.6 -261.4 29.0
H 0.291 1.001 1.078 78.7 -56.5 -223.1
H 2.981 1.643 -0.409 -35.5 -59.6 -5.2
H 3.200 -0.093 1.002 3.0 -71.9 45.0
H 2.738 -0.481 -1.399 -12.2 -37.3 14.1

Bond to hydrogen, length, relaxed length, force on H away from its neighbour:
C1–H10 1.178 1.061 -320.6
C3–H11 1.247 1.098 -303.4
C4–H12 1.109 1.082 -81.8
C5–H13 1.138 1.084 -131.5
C6–H14 0.955 1.094 629.8
C6–H15 1.177 1.091 -151.8
C7–H16 1.018 1.094 266.2
C7–H17 1.266 1.091 -331.0
C8–H18 1.194 1.096 -236.9
Si9–H19 1.537 1.479 -66.8
Si9–H20 1.445 1.473 54.4
Si9–H21 1.475 1.480 3.6

Sc1cc[nH]n1:

Energy above the relaxed shape: 43.3 kJ/mol

10
positions, forces
S -1.306 -0.973 2.008 -100.2 -105.5 105.2
C -0.479 -0.402 0.656 299.4 514.7 -12.9
C -0.269 -0.862 -0.614 -57.5 -151.9 -76.4
C 0.502 0.042 -1.306 27.2 45.1 -3.2
N 0.765 1.055 -0.455 -65.7 -84.9 45.6
N 0.212 0.880 0.763 -126.7 -225.2 -3.8
H -1.000 0.019 2.850 15.5 11.9 -23.6
H -0.665 -1.796 -0.969 9.2 -3.3 -31.9
H 0.874 0.038 -2.314 -2.6 -4.9 -0.6
H 1.303 1.883 -0.628 1.6 4.0 1.7

Bond to hydrogen, length, relaxed length, force on H away from its neighbour:
S1–H7 1.337 1.337 -2.5
C3–H8 1.075 1.075 10.0
C4–H9 1.074 1.074 -0.3
N5–H10 1.002 1.002 3.9